## Reaction enthalpies from bond strengths (calculated, isolated molecules, 298.15 K, bond dissociation enthalpies in kcal/mol, from a machine-learned potential, ±0.5 kcal/mol)

C=Cc1nccc(N)n1 + BrBr → C=Cc1nccc(Br)n1 + NBr
Broken: C-N in C=Cc1nccc(N)n1 106.7, Br-Br in BrBr 46.0
Formed: C-Br in C=Cc1nccc(Br)n1 76.5, N-Br in NBr 52.1
ΔH = 152.7 - 128.6 = 24.1 kcal/mol